## Deprotonation enthalpies (calculated, gas phase, 298.15 K, from a machine-learned potential, ±0.5 kcal/mol)

### CC(=O)C(O)C(=O)OCN(C)C

ion formed: atom; deprotonation enthalpy (kcal/mol)
- CC(=O)[C-](O)C(=O)OCN(C)C: C; 339.5
- [CH2-]C(=O)C(O)C(=O)OCN(C)C: C; 350.5
- CC(=O)C([O-])C(=O)OCN(C)C: O; 358.8

### CC(=O)C(O)C(=O)OCS(C)(=O)=O

- CC(=O)[C-](O)C(=O)OCS(C)(=O)=O: C; 329.7
- [CH2-]C(=O)C(O)C(=O)OCS(C)(=O)=O: C; 341.1
- CC(=O)C([O-])C(=O)OCS(C)(=O)=O: O; 351.7
- [CH2-]S(=O)(=O)COC(=O)C(O)C(C)=O: C; 352.9
- CC(=O)C(O)C(=O)O[CH-]S(C)(=O)=O: C; 354.0

### CC(=O)C(O)C(=O)OC[N+](=O)[O-]

- CC(=O)[C-](O)C(=O)OC[N+](=O)[O-]: C; 329.7
- CC(=O)C(O)C(=O)O[CH-][N+](=O)[O-]: C; 340.9
- [CH2-]C(=O)C(O)C(=O)OC[N+](=O)[O-]: C; 346.5
- CC(=O)C([O-])C(=O)OC[N+](=O)[O-]: O; 352.7

### CC(=O)COC(=O)C(C)O

- CC(=O)[CH-]OC(=O)C(C)O: C; 354.9
- [CH2-]C(=O)COC(=O)C(C)O: C; 356.1
- CC(=O)COC(=O)C(C)[O-]: O; 359.6
- CC(=O)COC(=O)[C-](C)O: C; 361.5